Conformers (calculated, gas phase, atoms numbered as in the SMILES, hydrogens last, machine-learned potential, ±0.1 kcal/mol):

CC(C)OB(OC(=O)O)[C@H]1CCCN(/C=N\O)[C@H]1Sc1ncns1

conformer: shape, ΔE (kcal/mol)
1: C1-C2-O4-B5 -121°; C2-O4-B5-O6 -3°; O4-B5-O6-C7 -58°; B5-O6-C7-O8 -12°; O6-C7-O9-H32 177°, 0.00
2: C1-C2-O4-B5 -131°; C2-O4-B5-O6 -179°; O4-B5-O6-C7 21°; B5-O6-C7-O8 37°; O6-C7-O9-H32 -177°, 2.42
3: C1-C2-O4-B5 -155°; C2-O4-B5-O6 3°; O4-B5-O6-C7 145°; B5-O6-C7-O8 -21°; O6-C7-O9-H32 178°, 5.93
4: C1-C2-O4-B5 127°; C2-O4-B5-O6 -2°; O4-B5-O6-C7 48°; B5-O6-C7-O8 15°; O6-C7-O9-H32 -177°, 6.81

CC(C)OB(OC(F)(F)F)N1CS[C@](N(N)CO)(C(F)(F)F)C1

1: C1-C2-O4-B5 -107°; C2-O4-B5-O6 -15°; O4-B5-O6-C7 -55°; B5-O6-C7-F8 122°; O4-B5-N11-C12 8°, 0.00
2: C1-C2-O4-B5 -109°; C2-O4-B5-O6 -3°; O4-B5-O6-C7 -92°; B5-O6-C7-F8 52°; O4-B5-N11-C12 -168°, 1.40
3: C1-C2-O4-B5 -122°; C2-O4-B5-O6 2°; O4-B5-O6-C7 -97°; B5-O6-C7-F8 55°; O4-B5-N11-C12 -7°, 2.42
4: C1-C2-O4-B5 121°; C2-O4-B5-O6 -156°; O4-B5-O6-C7 9°; B5-O6-C7-F8 176°; O4-B5-N11-C12 28°, 4.00
5: C1-C2-O4-B5 118°; C2-O4-B5-O6 0°; O4-B5-O6-C7 -88°; B5-O6-C7-F8 -64°; O4-B5-N11-C12 173°, 4.43